## Reaction enthalpies from bond strengths, computed (isolated molecules, 298.15 K, bond dissociation enthalpies in kJ/mol, ±3 kJ/mol)

FC(F)(F)c1ccc(Cc2ccccc2)s1 + water, O -> Oc1ccc(Cc2ccccc2)s1 + fluoroform, FC(F)F
Broken: C-C in FC(F)(F)c1ccc(Cc2ccccc2)s1 475.3, O-H in water, O 496.4
Formed: C-O in Oc1ccc(Cc2ccccc2)s1 461.4, C-H in fluoroform, FC(F)F 446.1
ΔH = 971.7 - 907.5 = 64.2 kJ/mol